Bonds broken and formed (computed, gas phase, 298.15 K, bond dissociation enthalpies in kcal/mol, ±0.6 kcal/mol)

Fc1ccc(CCCCl)cc1 + F (hydrogen fluoride) → FCCCl + Cc1ccc(F)cc1; broken C-C in Fc1ccc(CCCCl)cc1 78.2, F-H in F (hydrogen fluoride) 136.3; formed C-F in FCCCl 111.2, C-H in Cc1ccc(F)cc1 89.6; ΔH 214.5 - 200.8 = 13.7 kcal/mol

COC(=O)C1CCC(Cc2cnsc2Cl)C1 + F (hydrogen fluoride) → CF (fluoromethane) + O=C(O)C1CCC(Cc2cnsc2Cl)C1; broken C-O in COC(=O)C1CCC(Cc2cnsc2Cl)C1 87.5, F-H in F (hydrogen fluoride) 136.3; formed C-F in CF (fluoromethane) 110.3, O-H in O=C(O)C1CCC(Cc2cnsc2Cl)C1 109.3; ΔH 223.8 - 219.6 = 4.2 kcal/mol